Enthalpies of isomers (computed, gas phase, 298.15 K):

**C7H13NO2 (±0.8 kJ/mol)**

isomer	ΔH relative to the lowest isomer listed (kJ/mol)
CC[C@H]1C[C@H](C(N)=O)CO1	2.0
CC[C@H]1C[C@@H](C(N)=O)CO1	0.0

**C11H14N2O (±1 kJ/mol)**

isomer	ΔH relative to the lowest isomer listed (kJ/mol)
C/N=C(/Cc1ccccc1)NC(C)=O	1.2
C/N=C(\Cc1ccccc1)NC(C)=O	0.0

**C8H16N2O (±0.9 kJ/mol)**

isomer	ΔH relative to the lowest isomer listed (kJ/mol)
CC(=O)CN(C)/C=C\N(C)C	7.9
CC(=O)CN(C)/C=C/N(C)C	0.0

**C13H15NO (±1 kJ/mol)**

isomer	ΔH relative to the lowest isomer listed (kJ/mol)
CC(=O)C/N=C\C=C/Cc1ccccc1	21.6
CC(=O)C/N=C\C=C\Cc1ccccc1	10.5
CC(=O)C/N=C/C=C\Cc1ccccc1	7.8
CC(=O)C/N=C/C=C/Cc1ccccc1	0.0

**C7H11NO (±0.8 kJ/mol)**

isomer	ΔH relative to the lowest isomer listed (kJ/mol)
C=C[C@H](C=O)N/C=C\C	5.3
C=C[C@H](C=O)N/C=C/C	0.0

**C10H9NO2S (±3 kJ/mol)**

isomer	ΔH relative to the lowest isomer listed (kJ/mol)
C[S@](=O)C(=O)Cc1ccc(C#N)cc1	187.0
CSCOC(=O)c1cccc(C#N)c1	88.4
O=C(O)Cc1ccc(-c2cccs2)[nH]1	38.2
CSc1c[nH]c2cc(C(=O)O)ccc12	0.0